# Reaction energies, calculated (isolated molecules, 298.15 K, ±0.02 eV)

reaction: ΔH (eV), ΔG (eV)
CC(=O)CC(=O)C(F)F + ClCl ⇌ O=C(CCl)CC(=O)C(F)F + Cl: -1.080, -1.041
CC(CC#N)S(C)(=O)=O + ClCl ⇌ CC(CC#N)S(=O)(=O)CCl + Cl: -0.980, -0.973
NCC1CCC(C=O)C1 + [H][H] ⇌ NCC1CCC(CO)C1: -0.681, -0.334
CN(C)CC=NO + C ⇌ C=NO + CCN(C)C: 0.296, 0.225
C#CCC(F)OC(C)=O + [H][H] ⇌ C=CCC(F)OC(C)=O: -1.779, -1.399
CSC(N)C1CN1 + C ⇌ CC1CN1 + CSCN: 0.281, 0.167